Computed electron affinities of radicals (isolated molecules, 298.15 K, machine-learned potential, ±2 kJ/mol)

radical: anion | electron affinity (kJ/mol)
N#CC([NH])C(=O)OC[N+](=O)[O-]: N#CC([NH-])C(=O)OC[N+](=O)[O-] | 240.0
N#C[C](N)C(=O)OC[N+](=O)[O-]: N#C[C-](N)C(=O)OC[N+](=O)[O-] | 248.1